# Computed bonds broken and formed (isolated molecules, 298.15 K, bond dissociation enthalpies in kcal/mol, ±0.5 kcal/mol)

CCCOCC(=O)O + ammonia (N) -> NCCOCC(=O)O + methane (C); broken C-C in CCCOCC(=O)O 90.9, N-H in ammonia (N) 107.2; formed C-N in NCCOCC(=O)O 89.5, C-H in methane (C) 104.7; ΔH 198.1 - 194.2 = 3.9 kcal/mol

CSCCCC[N+](=O)[O-] + hydrogen fluoride (F) -> O=[N+]([O-])CCCCF + methanethiol (CS); broken C-S in CSCCCC[N+](=O)[O-] 73.4, F-H in hydrogen fluoride (F) 136.3; formed C-F in O=[N+]([O-])CCCCF 113.2, S-H in methanethiol (CS) 86.1; ΔH 209.7 - 199.3 = 10.4 kcal/mol